## Isomers (calculated, gas phase, 298.15 K)

### C10H11ClO2S (±1 kJ/mol)

{"isomer": "CS(=O)(=O)C/C=C\\c1cccc(Cl)c1", "delta_h_relative_to_the_lowest_isomer_listed_kj_per_mol": 8}
{"isomer": "CS(=O)(=O)C/C=C/c1cccc(Cl)c1", "delta_h_relative_to_the_lowest_isomer_listed_kj_per_mol": 0}

### C11H16BrOP (±3 kJ/mol)

{"isomer": "COc1ccc([C@@H](Br)CP(C)C)cc1", "delta_h_relative_to_the_lowest_isomer_listed_kj_per_mol": 6}
{"isomer": "CP(C)CC[C@@H](Br)Oc1ccccc1", "delta_h_relative_to_the_lowest_isomer_listed_kj_per_mol": 0}

### C12H14F4 (±3 kJ/mol)

{"isomer": "CC(C)C[C@@H](F)c1ccc(C(F)(F)F)cc1", "delta_h_relative_to_the_lowest_isomer_listed_kj_per_mol": 7}
{"isomer": "CC(C)[C@@H](F)Cc1ccc(C(F)(F)F)cc1", "delta_h_relative_to_the_lowest_isomer_listed_kj_per_mol": 0}

### C11H14O2 (±1 kJ/mol)

{"isomer": "C#CC[C@@H]1CC[C@H](CC(C)=O)C1=O", "delta_h_relative_to_the_lowest_isomer_listed_kj_per_mol": 3}
{"isomer": "C#CC[C@@H]1CC[C@@H](CC(C)=O)C1=O", "delta_h_relative_to_the_lowest_isomer_listed_kj_per_mol": 0}

### C9H15OP (±0.9 kJ/mol)

{"isomer": "C=C/C=C(/CC)C(=O)P(C)C", "delta_h_relative_to_the_lowest_isomer_listed_kj_per_mol": 12}
{"isomer": "C=C/C=C(\\CC)C(=O)P(C)C", "delta_h_relative_to_the_lowest_isomer_listed_kj_per_mol": 0}

### C10H13NO (±0.9 kJ/mol)

{"isomer": "NCC/C(O)=C\\c1ccccc1", "delta_h_relative_to_the_lowest_isomer_listed_kj_per_mol": 10}
{"isomer": "NCC/C(O)=C/c1ccccc1", "delta_h_relative_to_the_lowest_isomer_listed_kj_per_mol": 0}